# Vibrations (computed, gas phase, harmonic)

## O=c1ccn(F)cc1, C5H4FNO

Frequencies (harmonic, cm-1): 100, 159, 356, 416, 424, 452, 466, 637, 684, 751, 778, 813, 849, 953, 959, 1018, 1090, 1156, 1194, 1260, 1353, 1430, 1497, 1584, 1654, 1708, 3224, 3224, 3241, 3243
Zero-point energy: 52.4 kcal/mol
Entropy at 298.15 K (vibrations below 60 cm^-1 counted as 60): 336.9 J/(mol K)
Rotational constants (GHz): 5.621, 1.543, 1.216

## O=c1ccn(OC(F)(F)F)cc1, C6H4F3NO2

Frequencies (harmonic, cm-1): 49, 54, 86, 138, 266, 306, 330, 419, 428, 453, 495, 511, 590, 620, 660, 693, 698, 782, 803, 821, 851, 918, 958, 964, 1016, 1094, 1179, 1208, 1245, 1255, 1262, 1324, 1364, 1435, 1490, 1596, 1662, 1713, 3223, 3223, 3242, 3244
Zero-point energy: 63.9 kcal/mol
Entropy at 298.15 K (vibrations below 60 cm^-1 counted as 60): 414.6 J/(mol K)
Rotational constants (GHz): 2.722, 0.510, 0.473

## O=c1ccn(Oc2ccccc2)cc1, C11H9NO2

Frequencies (harmonic, cm-1): 36, 37, 63, 130, 209, 280, 313, 384, 416, 426, 436, 472, 510, 518, 609, 619, 648, 694, 700, 763, 785, 789, 817, 836, 848, 851, 910, 956, 964, 983, 1004, 1016, 1022, 1045, 1092, 1106, 1170, 1175, 1189, 1212, 1241, 1260, 1332, 1356, 1359, 1437, 1495, 1511, 1525, 1579, 1643, 1651, 1657, 1705, 3191, 3198, 3209, 3215, 3219, 3219, 3220, 3234, 3236
Zero-point energy: 111.1 kcal/mol
Entropy at 298.15 K (vibrations below 60 cm^-1 counted as 60): 437.0 J/(mol K)
Rotational constants (GHz): 2.033, 0.364, 0.346

## O=c1ccn([SiH3])cc1, C5H7NOSi

Frequencies (harmonic, cm-1): 61, 76, 190, 211, 376, 408, 458, 458, 640, 654, 692, 714, 740, 808, 819, 860, 944, 967, 972, 977, 982, 1020, 1092, 1125, 1215, 1266, 1358, 1446, 1473, 1600, 1665, 1712, 2271, 2286, 2298, 3185, 3187, 3220, 3221
Zero-point energy: 68.1 kcal/mol
Entropy at 298.15 K (vibrations below 60 cm^-1 counted as 60): 369.2 J/(mol K)
Rotational constants (GHz): 5.403, 1.032, 0.876

## C#CCN1C(=O)CC(=O)NC1=O, C7H6N2O3

Frequencies (harmonic, cm-1): 10, 36, 62, 100, 133, 254, 280, 354, 362, 395, 443, 484, 499, 564, 622, 640, 647, 663, 683, 690, 765, 808, 918, 948, 958, 961, 1106, 1171, 1224, 1246, 1314, 1352, 1384, 1398, 1423, 1451, 1457, 1472, 1764, 1797, 1816, 2187, 3082, 3105, 3126, 3161, 3464, 3605
Zero-point energy: 80.6 kcal/mol
Entropy at 298.15 K (vibrations below 60 cm^-1 counted as 60): 435.4 J/(mol K)
Rotational constants (GHz): 1.603, 0.731, 0.574

## C=CCN1C(=O)CC(=O)NC1=O, C7H8N2O3

Frequencies (harmonic, cm-1): 40, 52, 65, 88, 134, 152, 302, 348, 386, 401, 437, 460, 492, 517, 616, 628, 655, 676, 688, 764, 817, 909, 945, 958, 960, 961, 1023, 1065, 1136, 1200, 1218, 1253, 1310, 1316, 1350, 1381, 1394, 1426, 1447, 1455, 1467, 1483, 1696, 1755, 1794, 1812, 3071, 3099, 3138, 3149, 3160, 3176, 3244, 3607
Zero-point energy: 95.9 kcal/mol
Entropy at 298.15 K (vibrations below 60 cm^-1 counted as 60): 440.2 J/(mol K)
Rotational constants (GHz): 1.624, 0.715, 0.547